## Isomers (computed, gas phase, 298.15 K, from a machine-learned potential, ±1.4 kJ/mol)

### C10H8ClNO

isomer,ΔH relative to the lowest isomer listed (kJ/mol)
N#Cc1ccc([C@H](O)/C=C\Cl)cc1,0
N#Cc1ccc([C@H](O)/C=C/Cl)cc1,3

### C8H12OS

isomer,ΔH relative to the lowest isomer listed (kJ/mol)
C[S@](=O)C1=C[C@H]2CC[C@@H]1C2,0
C#C[C@H]1CC[C@H]([S@@](C)=O)C1,78